Conformers of CC(=O)Nc1cc(F)cc(CCO)n1, computed (gas phase, atoms numbered as in the SMILES, hydrogens last, ±0.004 eV)

conformer: shape | ΔE (eV)
- 1: C1-C2-N4-C5 179°; C2-N4-C5-C6 0°; C9-C10-C11-C12 146°; C10-C11-C12-O13 70°; C11-C12-O13-H25 -54°; hydrogen bond O13-H···N14 2.03 Å | 0.000
- 2: C1-C2-N4-C5 -178°; C2-N4-C5-C6 1°; C9-C10-C11-C12 -105°; C10-C11-C12-O13 66°; C11-C12-O13-H25 -172° | 0.085
- 3: C1-C2-N4-C5 177°; C2-N4-C5-C6 1°; C9-C10-C11-C12 97°; C10-C11-C12-O13 -66°; C11-C12-O13-H25 172° | 0.086
- 4: C1-C2-N4-C5 178°; C2-N4-C5-C6 0°; C9-C10-C11-C12 -103°; C10-C11-C12-O13 -180°; C11-C12-O13-H25 68° | 0.100
- 5: C1-C2-N4-C5 -179°; C2-N4-C5-C6 0°; C9-C10-C11-C12 96°; C10-C11-C12-O13 -179°; C11-C12-O13-H25 -67° | 0.102